Electron affinities of radicals, computed (isolated molecules, 298.15 K, ±0.02 eV):

radical	anion	electron affinity (eV)
CC(=O)CNS(=O)(=O)[CH]F	CC(=O)CNS(=O)(=O)[CH-]F	2.271
CC(=O)[CH]NS(=O)(=O)CF	CC(=O)[CH-]NS(=O)(=O)CF	2.421
[CH2]C(=O)CNS(=O)(=O)CF	[CH2-]C(=O)CNS(=O)(=O)CF	2.793
CC(=O)C[N]S(=O)(=O)CF	CC(=O)C[N-]S(=O)(=O)CF	3.745